**Geometry (calculated, isolated molecules, Å, at the energy minimum)**

16
C5H6N2O3
H -3.28 -0.06 -0.71
O 0.77 -0.16 -1.97
C 0.96 0.24 0.35
N 3.32 -0.90 0.58
O 0.91 1.91 -1.32
C -2.31 -0.52 -0.58
N 0.86 0.70 -1.13
H 1.16 2.11 0.67
H -0.02 -1.07 1.66
H -0.01 -1.62 -0.02
H -1.80 0.63 1.10
O 0.84 1.34 1.17
H -2.03 -1.29 -1.28
C 2.29 -0.40 0.46
C -1.51 -0.15 0.41
C -0.16 -0.76 0.62

Structure: C=CC[C@@](O)(C#N)[N+](=O)[O-]

24
C11H11NO
H 3.65 1.68 0.74
C -1.20 1.75 0.43
C 2.56 -0.34 -1.75
C -2.49 -0.75 1.32
H -2.37 -0.16 -0.99
H 0.50 -0.83 -2.12
H -2.93 0.07 1.89
C 1.20 -0.30 -1.49
H 2.93 -0.91 -2.59
H -4.31 -1.78 1.13
C 2.97 1.12 0.12
N -1.57 2.75 0.87
C -0.76 0.42 -0.09
H -0.45 -0.38 1.89
H 1.24 1.77 1.20
C 0.72 0.45 -0.42
O -1.48 0.12 -1.26
H -0.65 -1.58 0.61
H 4.51 0.34 -1.16
H -2.85 -2.57 0.34
C -3.26 -1.75 0.90
C 3.45 0.37 -0.95
C -1.03 -0.64 1.00
C 1.61 1.16 0.38

Structure: C=CC[C@@](O)(C#N)c1ccccc1

20
C7H11NO
H 2.97 -0.71 -0.67
C 0.47 -0.88 0.54
H -3.45 1.20 -0.05
H 0.14 -1.84 0.16
H 2.39 -0.11 -2.23
H -0.27 0.72 1.78
C -1.93 -0.06 0.70
C 1.26 1.32 -0.23
H 1.35 -1.05 1.17
C -0.62 -0.24 1.40
H -0.90 0.36 -1.26
H 1.86 -1.69 -1.65
H -2.02 2.04 0.77
H -0.78 -0.88 2.27
C 2.12 -0.68 -1.35
O -0.10 0.01 -1.66
C 0.91 -0.05 -0.67
N 1.51 2.38 0.15
C -2.50 1.12 0.46
H -2.43 -0.97 0.36

Structure: C=CCC[C@@](C)(O)C#N

24
C9H13NO
H -0.25 1.35 1.72
C 2.52 1.13 0.22
C -2.40 0.40 -1.40
H -4.39 -0.24 -1.16
O 1.11 -1.86 1.14
H -0.59 1.29 -0.75
H 2.04 -1.92 1.36
C -3.35 -0.38 -0.88
C -0.55 -0.76 -0.11
H -0.40 0.15 -2.05
H 3.02 0.77 -0.66
C 0.95 -0.81 0.19
C -0.93 0.31 -1.11
H -1.06 -0.61 0.84
H 0.64 0.21 2.71
H 1.30 1.83 2.41
N 2.22 -1.48 -2.03
C 0.76 1.00 1.97
H -0.84 -1.75 -0.48
C 1.47 0.50 0.75
H -3.13 -1.16 -0.17
H -2.68 1.16 -2.12
H 2.89 2.05 0.66
C 1.66 -1.18 -1.06

Structure: C=CCC[C@@](O)(C#N)C(=C)C

22
C8H11NO2
H -0.71 -2.66 -1.05
C 0.05 -0.00 -1.29
C -1.13 -0.75 -1.94
H 0.87 1.28 4.33
O 0.27 1.19 -1.99
H 2.05 0.38 3.23
H -0.38 2.06 2.40
H -0.35 1.17 -2.73
O -1.68 -0.23 -2.89
C -1.57 -2.06 -1.35
H 1.79 0.53 0.83
C 0.50 1.44 2.26
H -0.39 -0.66 0.71
C 0.86 1.10 0.85
H -2.18 -2.59 -2.07
H -2.16 -1.86 -0.46
C 1.17 1.01 3.33
H -1.19 0.84 0.21
H 1.01 2.01 0.27
N 2.15 -1.60 -1.45
C -0.25 0.28 0.18
C 1.25 -0.88 -1.40

Structure: C=CCC[C@@](O)(C#N)C(C)=O

20
C7H9F2NO
C -1.37 -0.28 -0.11
F -3.50 -0.60 -1.06
H 0.27 0.61 -1.15
H 2.94 1.89 1.03
O -1.58 -1.40 0.71
C 3.28 0.97 0.59
H -2.52 -1.44 0.95
C 0.11 -0.21 -0.44
H 4.32 0.90 0.30
C 2.44 -0.06 0.41
H 0.76 0.91 1.28
C -1.81 0.96 0.57
C -2.19 -0.46 -1.39
H 0.36 -1.15 -0.95
C 1.00 -0.03 0.79
H -1.88 -1.35 -1.93
H 2.81 -0.97 -0.04
F -2.08 0.62 -2.19
H 0.78 -0.83 1.49
N -2.14 1.92 1.13

Structure: C=CCC[C@@](O)(C#N)C(F)F